Tautomers, computed (gas phase, 298.15 K, ±1.2 to 3 kJ/mol)

| tautomer A | tautomer B | ΔH (A to B) (kJ/mol) | ΔG (A to B) (kJ/mol) |
| --- | --- | --- | --- |
| C#CCCC(S)=CC | C#CCCC(=S)CC | 1.0 | 4.7 |
| C#CCC=C(S)CC | C#CCCC(=S)CC | -4.5 | -1.8 |
| C=C(C)C(S)=COc1ccccc1 | C=C(C)C(=S)COc1ccccc1 | 5.3 | 9.4 |
| C=C(C)C(=C)S | C=C(C)C(C)=S | -20.7 | -18.5 |
| C=C(C)C=C([SiH3])S | C=C(C)CC([SiH3])=S | 19.8 | 20.3 |
| C=CC(S)=Cc1ccc(C(F)(F)F)cc1 | C=CC(=S)Cc1ccc(C(F)(F)F)cc1 | 4.8 | 5.0 |
| C=CC=C(S)COC(F)(F)F | C=CCC(=S)COC(F)(F)F | 20.4 | 20.2 |
| CC=CC(S)=COC(F)(F)F | C=CCC(=S)COC(F)(F)F | 27.6 | 29.6 |
| C=CCC(S)=COC(F)(F)F | C=CCC(=S)COC(F)(F)F | 4.5 | 6.0 |
| CC=CC(=S)COC(F)(F)F | C=CCC(=S)COC(F)(F)F | 22.5 | 22.3 |